Relaxed molecules: calculated positions (Å); atoms in no particular order

atom x y z
C1 -1.679 0.026 -0.660
H2 5.294 1.818 1.350
C3 3.715 2.488 0.050
O4 -1.433 -2.564 -1.546
C5 3.564 0.554 1.461
H6 -2.937 -4.210 -0.090
C7 2.268 0.308 1.006
C8 1.705 1.168 0.070
O9 -3.463 1.381 0.177
C10 -0.333 -0.048 0.055
H11 -1.479 -0.009 -1.735
O12 0.446 1.024 -0.439
H13 -4.128 -2.950 0.291
C14 4.291 1.637 0.991
C15 -2.371 1.329 -0.340
C16 -3.429 -3.313 -0.458
H17 -0.478 0.044 1.136
H18 -3.974 -3.579 -1.361
H19 -3.388 -0.812 0.195
H20 0.127 -1.011 -0.170
H21 1.724 -0.543 1.384
N22 -2.530 -1.063 -0.271
C23 2.429 2.258 -0.411
H24 -1.809 2.239 -0.588
H25 4.270 3.336 -0.327
H26 4.000 -0.116 2.189
C27 -2.374 -2.300 -0.817
H28 1.968 2.907 -1.141

Bonds of each atom but hydrogen, with their lengths:
C1: C10 1.526, H11 1.094, C15 1.510, N22 1.436
C3: C14 1.393, C23 1.385, H25 1.081
O4: C27 1.219
C5: C7 1.395, C14 1.386, H26 1.081
C7: C5 1.395, C8 1.390, H21 1.078
C8: C7 1.390, O12 1.366, C23 1.394
O9: C15 1.209
C10: C1 1.526, O12 1.414, H17 1.095, H20 1.091
O12: C8 1.366, C10 1.414
C14: H2 1.081, C3 1.393, C5 1.386
C15: C1 1.510, O9 1.209, H24 1.098
C16: H6 1.087, H13 1.087, H18 1.088, C27 1.506
N22: C1 1.436, H19 1.008, C27 1.361
C23: C3 1.385, C8 1.394, H28 1.080
C27: O4 1.219, C16 1.506, N22 1.361

Double bonds: O4=C27, O9=C15
Aromatic bonds: C3:C14, C3:C23, C5:C7, C5:C14, C7:C8, C8:C23

SMILES: CC(=O)N[C@@H](C=O)COc1ccccc1

Atoms in the order of the SMILES: C16, C27, O4, N22, C1, C15, O9, C10, O12, C8, C7, C5, C14, C3, C23

atom x y z
H1 5.284 1.716 -2.134
C2 -2.629 -1.819 2.049
H3 4.852 3.415 -2.341
C4 -2.375 -0.877 1.063
C5 0.717 1.556 -1.639
C6 2.081 1.834 -1.970
H7 4.743 2.307 -3.707
O8 -2.979 -3.662 3.997
N9 0.479 0.644 -0.688
C10 -1.556 -2.483 2.621
N11 -1.866 0.986 -0.954
H12 -0.126 2.954 -3.053
C13 -1.609 1.889 -1.899
C14 -0.323 2.219 -2.288
H15 -3.186 -0.344 0.592
C16 -0.801 0.402 -0.391
C17 4.599 2.398 -2.633
H18 0.559 -2.782 2.717
C19 3.219 2.095 -2.275
C20 -1.064 -0.608 0.662
N21 -1.817 -3.483 3.665
C22 -0.003 -1.292 1.260
O23 -0.858 -4.075 4.136
C24 -0.244 -2.239 2.244
H25 -2.468 2.363 -2.357
H26 -3.632 -2.041 2.375
H27 1.006 -1.074 0.944

Bonds of each atom but hydrogen, with their lengths:
C2: C4 1.387, C10 1.385, H26 1.078
C4: C2 1.387, H15 1.079, C20 1.397
C5: C6 1.431, N9 1.339, C14 1.394
C6: C5 1.431, C19 1.207
O8: N21 1.222
N9: C5 1.339, C16 1.336
C10: C2 1.385, N21 1.469, C24 1.387
N11: C13 1.332, C16 1.339
C13: N11 1.332, C14 1.383, H25 1.083
C14: C5 1.394, H12 1.079, C13 1.383
C16: N9 1.336, N11 1.339, C20 1.483
C17: H1 1.088, H3 1.088, H7 1.087, C19 1.458
C19: C6 1.207, C17 1.458
C20: C4 1.397, C16 1.483, C22 1.397
N21: O8 1.222, C10 1.469, O23 1.221
C22: C20 1.397, C24 1.387, H27 1.080
O23: N21 1.221
C24: C10 1.387, H18 1.079, C22 1.387

Double bond: N21=O23
Triple bond: C6#C19
Aromatic bonds: C2:C4, C2:C10, C4:C20, C5:N9, C5:C14, N9:C16, C10:C24, N11:C13, N11:C16, C13:C14, C20:C22, C22:C24

SMILES: CC#Cc1ccnc(-c2ccc([N+](=O)[O-])cc2)n1

Atoms in the order of the SMILES: C17, C19, C6, C5, C14, C13, N11, C16, C20, C22, C24, C10, N21, O23, O8, C2, C4, N9

atom x y z
C1 -0.597 2.137 0.355
H2 -1.142 0.443 1.681
C3 0.648 1.483 0.894
H4 -0.722 1.972 2.571
H5 -1.069 1.662 -0.493
H6 -1.366 -2.104 -2.823
O7 -1.010 -3.208 -0.138
H8 1.954 -1.571 1.668
S9 -1.043 -1.783 -0.513
H10 -0.413 -0.625 -2.508
C11 -0.555 -1.671 -2.244
H12 1.400 2.153 1.289
C13 1.394 -1.035 0.926
C14 -0.635 1.397 1.663
C15 0.398 -1.003 0.096
H16 0.360 -2.242 -2.380
C17 1.195 0.273 0.203
H18 1.870 0.504 -0.619
H19 -0.663 3.215 0.371

Bonds of each atom but hydrogen, with their lengths:
C1: C3 1.506, H5 1.081, C14 1.503, H19 1.080
C3: C1 1.506, H12 1.082, C14 1.498, C17 1.497
O7: S9 1.474
S9: O7 1.474, C11 1.802, C15 1.748
C11: H6 1.086, S9 1.802, H10 1.088, H16 1.087
C13: H8 1.073, C15 1.297, C17 1.508
C14: C1 1.503, H2 1.081, C3 1.498, H4 1.078
C15: S9 1.748, C13 1.297, C17 1.508
C17: C3 1.497, C13 1.508, C15 1.508, H18 1.088

Double bonds: O7=S9, C13=C15

SMILES: C[S@@](=O)C1=C[C@@H]1C1CC1

Atoms in the order of the SMILES: C11, S9, O7, C15, C13, C17, C3, C1, C14

atom x y z
H1 -7.201 -2.387 -1.230
C2 1.766 -0.417 0.345
H3 7.595 0.836 1.937
H4 3.950 -1.850 0.839
C5 3.098 0.106 0.628
H6 7.067 2.405 1.801
C7 -5.707 -1.014 -1.246
H8 0.687 1.380 0.082
H9 -3.926 1.847 -0.899
C10 -0.631 -0.308 -0.177
H11 1.684 -1.500 0.345
H12 -7.721 -0.815 -1.356
C13 3.397 1.475 0.675
N14 7.016 1.476 1.419
C15 0.651 0.296 0.092
H16 -2.607 -2.212 -0.584
H17 4.880 2.986 0.978
C18 5.716 1.020 1.196
C19 -4.129 0.784 -0.932
C20 -4.667 -1.923 -1.022
H21 2.620 2.204 0.497
C22 -3.384 -1.479 -0.755
C23 4.148 -0.785 0.869
C24 5.434 -0.346 1.148
H25 -4.872 -2.985 -1.062
C26 4.677 1.924 0.952
H27 -1.663 1.490 -0.417
H28 -6.207 1.070 -1.377
C29 -1.747 0.407 -0.423
C30 -5.418 0.349 -1.200
H31 -0.665 -1.392 -0.173
N32 -6.986 -1.465 -1.574
C33 -3.080 -0.112 -0.702
H34 6.225 -1.062 1.325

Bonds of each atom but hydrogen, with their lengths:
C2: C5 1.459, H11 1.086, C15 1.347
C5: C2 1.459, C13 1.402, C23 1.398
C7: C20 1.399, C30 1.394, N32 1.395
C10: C15 1.442, C29 1.348, H31 1.085
C13: C5 1.402, H21 1.080, C26 1.384
N14: H3 1.007, H6 1.006, C18 1.396
C15: C2 1.347, H8 1.085, C10 1.442
C18: N14 1.396, C24 1.396, C26 1.399
C19: H9 1.083, C30 1.387, C33 1.399
C20: C7 1.399, C22 1.384, H25 1.082
C22: H16 1.082, C20 1.384, C33 1.401
C23: H4 1.084, C5 1.398, C24 1.387
C24: C18 1.396, C23 1.387, H34 1.082
C26: C13 1.384, H17 1.082, C18 1.399
C29: C10 1.348, H27 1.086, C33 1.457
C30: C7 1.394, C19 1.387, H28 1.083
N32: H1 1.007, C7 1.395, H12 1.005
C33: C19 1.399, C22 1.401, C29 1.457

Double bonds: C2=C15, C10=C29
Aromatic bonds: C5:C13, C5:C23, C7:C20, C7:C30, C13:C26, C18:C24, C18:C26, C19:C30, C19:C33, C20:C22, C22:C33, C23:C24

SMILES: Nc1ccc(/C=C/C=C/c2ccc(N)cc2)cc1

Atoms in the order of the SMILES: N32, C7, C30, C19, C33, C29, C10, C15, C2, C5, C23, C24, C18, N14, C26, C13, C22, C20